# Electron affinities of radicals (computed, isolated molecules, 298.15 K, ±1.9 kJ/mol)

radical: anion, electron affinity (kJ/mol)
N[CH]C(=O)CC1CC1: N[CH-]C(=O)CC1CC1, 112.0
[NH]CC(=O)CC1CC1: [NH-]CC(=O)CC1CC1, 122.6
NCC(=O)[CH]C1CC1: NCC(=O)[CH-]C1CC1, 169.3